# Computed conformers (isolated molecules, atoms numbered as in the SMILES, hydrogens last, machine-learned potential, ±0.1 kcal/mol)

## CN[C@H]1CC[C@@H]1N[C@H]1C[C@H](N)N(C)C1

conformer: shape | relative energy (kcal/mol)
1: C1-N2-C3-C4 71°; C5-C6-N7-C8 87°; C6-N7-C8-C9 173°; C9-C10-N11-H30 174° | 0.00
2: C1-N2-C3-C4 69°; C5-C6-N7-C8 178°; C6-N7-C8-C9 86°; C9-C10-N11-H30 176° | 0.92
3: C1-N2-C3-C4 -65°; C5-C6-N7-C8 -171°; C6-N7-C8-C9 176°; C9-C10-N11-H30 173° | 1.53
4: C1-N2-C3-C4 73°; C5-C6-N7-C8 179°; C6-N7-C8-C9 73°; C9-C10-N11-H30 172° | 2.91

## CC/C=C(/O)CC(C)C

1: C1-C2-C3-C4 114°; C3-C4-O5-H16 -1°; C3-C4-C6-C7 110°; C4-C6-C7-C8 -65° | 0.00
2: C1-C2-C3-C4 -110°; C3-C4-O5-H16 1°; C3-C4-C6-C7 -110°; C4-C6-C7-C8 64° | 0.01
3: C1-C2-C3-C4 115°; C3-C4-O5-H16 1°; C3-C4-C6-C7 -80°; C4-C6-C7-C8 -58° | 0.55
4: C1-C2-C3-C4 109°; C3-C4-O5-H16 -1°; C3-C4-C6-C7 86°; C4-C6-C7-C8 -176° | 0.73
5: C1-C2-C3-C4 -123°; C3-C4-O5-H16 -1°; C3-C4-C6-C7 100°; C4-C6-C7-C8 -62° | 1.18

## CC(=O)N[C@H]1CN[C@H](CCC[C@H]2CCCCC[C@@H]2NC(C)=O)C1

1: C1-C2-N4-C5 179°; C2-N4-C5-C6 157°; N7-C8-C9-C10 -67°; C8-C9-C10-C11 -166°; C9-C10-C11-C12 173°; hydrogen bond N19-H···O3 2.25 Å | 0.00
2: C1-C2-N4-C5 175°; C2-N4-C5-C6 166°; N7-C8-C9-C10 67°; C8-C9-C10-C11 180°; C9-C10-C11-C12 -179° | 0.40
3: C1-C2-N4-C5 179°; C2-N4-C5-C6 -67°; N7-C8-C9-C10 64°; C8-C9-C10-C11 173°; C9-C10-C11-C12 -67° | 0.95
4: C1-C2-N4-C5 176°; C2-N4-C5-C6 166°; N7-C8-C9-C10 67°; C8-C9-C10-C11 -180°; C9-C10-C11-C12 -178° | 1.33
5: C1-C2-N4-C5 177°; C2-N4-C5-C6 72°; N7-C8-C9-C10 179°; C8-C9-C10-C11 -60°; C9-C10-C11-C12 -173° | 3.56